Electron affinities of radicals (calculated, gas phase, 298.15 K, machine-learned potential, ±2 kJ/mol):

| radical | anion | electron affinity (kJ/mol) |
| --- | --- | --- |
| [C]#CC12CC1CCCCC2NC(C)=O | [C-]#CC12CC1CCCCC2NC(C)=O | 323.3 |
| C#CC12CC1CCCCC2[N]C(C)=O | C#CC12CC1CCCCC2[N-]C(C)=O | 277.3 |
| C#CC12CC1CCCCC2NC([CH2])=O | C#CC12CC1CCCCC2NC([CH2-])=O | 134.6 |
| [C]#CC12CCC(N(C)C)C1OC2 | [C-]#CC12CCC(N(C)C)C1OC2 | 309.1 |